Relaxed molecules, calculated positions (Å). Atoms in the order of the SMILES, hydrogens last

O=C1N[C@H](F)[C@@H]1C1CCC1

atom x y z
O1 -2.086 0.768 1.439
C2 -0.975 1.127 1.163
N3 -0.446 2.365 0.858
C4 0.905 1.910 0.740
F5 1.422 2.077 -0.526
C6 0.413 0.474 1.036
C7 0.580 -0.557 -0.055
C8 -0.163 -1.902 0.114
C9 -0.383 -1.911 -1.414
C10 -0.146 -0.385 -1.409
H11 -0.845 3.289 0.877
H12 1.618 2.360 1.427
H13 0.766 0.094 1.995
H14 1.644 -0.733 -0.229
H15 -1.104 -1.750 0.642
H16 0.381 -2.729 0.566
H17 0.426 -2.432 -1.927
H18 -1.335 -2.277 -1.786
H19 -1.087 0.152 -1.282
H20 0.413 0.060 -2.226

C[S@](=O)CO

atom x y z
C1 1.389 -0.199 0.545
S2 0.051 0.993 0.500
O3 -0.892 0.601 1.590
C4 -0.794 0.310 -0.972
O5 -1.375 -0.901 -0.614
H6 2.073 0.004 -0.277
H7 0.965 -1.199 0.473
H8 1.895 -0.064 1.496
H9 -0.075 0.158 -1.775
H10 -1.531 1.064 -1.260
H11 -1.706 -0.770 0.291

N#CC[C@H]1NC(=O)[C@H]1CCl

atom x y z
N1 -1.611 3.410 0.297
C2 -0.906 2.568 -0.063
C3 -0.038 1.459 -0.459
C4 0.045 0.446 0.675
N5 -1.229 -0.197 0.998
C6 -0.799 -1.477 0.777
O7 -1.324 -2.552 0.874
C8 0.600 -0.975 0.361
C9 0.996 -1.333 -1.046
Cl10 2.525 -0.526 -1.506
H11 -0.454 1.003 -1.357
H12 0.952 1.842 -0.699
H13 0.525 0.902 1.541
H14 -2.060 0.160 1.439
H15 1.371 -1.285 1.064
H16 1.161 -2.403 -1.124
H17 0.248 -1.042 -1.777